Calculated conformers of CP(C)c1ccc(S(N)(=O)=O)cc1CN (gas phase, atoms numbered as in the SMILES, hydrogens last, machine-learned potential, ±0.004 eV)

conformer	shape	ΔE (eV)
1	C1-P2-C4-C5 -97°; C6-C7-S8-N9 93°; C7-S8-N9-H24 -116°; C12-C13-C14-N15 -100°; C13-C14-N15-H29 -64°	0.000
2	C1-P2-C4-C5 -4°; C6-C7-S8-N9 98°; C7-S8-N9-H24 122°; C12-C13-C14-N15 100°; C13-C14-N15-H29 -53°	0.001
3	C1-P2-C4-C5 -97°; C6-C7-S8-N9 103°; C7-S8-N9-H24 126°; C12-C13-C14-N15 -100°; C13-C14-N15-H29 53°	0.001
4	C1-P2-C4-C5 4°; C6-C7-S8-N9 -96°; C7-S8-N9-H24 -117°; C12-C13-C14-N15 -73°; C13-C14-N15-H29 179°	0.041
5	C1-P2-C4-C5 -54°; C6-C7-S8-N9 -86°; C7-S8-N9-H24 123°; C12-C13-C14-N15 -99°; C13-C14-N15-H29 172°	0.052